**Calculated tautomeric equilibria (gas phase, 298.15 K, from a machine-learned potential, ±0.02 eV)**

tautomer A	tautomer B	ΔH (A to B) (eV)	ΔG (A to B) (eV)	B at equilibrium (%)
C[Si](C)(C)CNC(O)=COc1ccccc1	C[Si](C)(C)CNC(=O)COc1ccccc1	-1.153	-1.136	>99
C[Si](C)(C)CN=C(O)COc1ccccc1	C[Si](C)(C)CNC(=O)COc1ccccc1	-0.652	-0.655	>99
Cc1ccc(C=C(O)NCC2CO2)cc1	Cc1ccc(CC(=O)NCC2CO2)cc1	-0.962	-0.978	>99
Cc1ccc(CC(O)=NCC2CO2)cc1	Cc1ccc(CC(=O)NCC2CO2)cc1	-0.568	-0.614	>99
Cc1ccc(C=C(O)NCCO)cc1	Cc1ccc(CC(=O)NCCO)cc1	-0.996	-0.997	>99
Cc1ccc(CC(O)=NCCO)cc1	Cc1ccc(CC(=O)NCCO)cc1	-0.644	-0.647	>99
Cc1ccc(CNC(O)=COC(F)(F)F)cc1	Cc1ccc(CNC(=O)COC(F)(F)F)cc1	-1.061	-1.073	>99
Cc1ccc(CN=C(O)COC(F)(F)F)cc1	Cc1ccc(CNC(=O)COC(F)(F)F)cc1	-0.710	-0.712	>99
N#CC=C(O)NCC(F)(F)F	N#CCC(=O)NCC(F)(F)F	-0.738	-0.753	>99
N#CCC(O)=NCC(F)(F)F	N#CCC(=O)NCC(F)(F)F	-0.667	-0.687	>99
N#CC=C(O)NCC1CC1	N#CCC(=O)NCC1CC1	-0.633	-0.640	>99
N#CCC(O)=NCC1CC1	N#CCC(=O)NCC1CC1	-0.742	-0.750	>99
N#CCC(O)=NCC1CCC1	N#CCC(=O)NCC1CCC1	-0.698	-0.712	>99
N#CC=C(O)NCC1CCC1	N#CCC(=O)NCC1CCC1	-0.644	-0.652	>99
N#CCC(O)=NCCN	N#CCC(=O)NCCN	-0.680	-0.707	>99
N#CC=C(O)NCCN	N#CCC(=O)NCCN	-0.555	-0.613	>99
N#CC=C(O)NCCc1ccccc1	N#CCC(=O)NCCc1ccccc1	-0.686	-0.695	>99
N#CCC(O)=NCCc1ccccc1	N#CCC(=O)NCCc1ccccc1	-0.615	-0.648	>99
N#CC=C(O)NCF	N#CCC(=O)NCF	-0.594	-0.612	>99
N#CCC(O)=NCF	N#CCC(=O)NCF	-0.600	-0.611	>99
N#CCC(O)=NCS	N#CCC(=O)NCS	-0.653	-0.661	>99
N#CC=C(O)NCS	N#CCC(=O)NCS	-0.665	-0.677	>99
N#CCC(O)=NC=[N+]([O-])O	N#CCC(=O)NC[N+](=O)[O-]	-0.806	-0.843	>99
N#CCC(O)=NC[N+](=O)[O-]	N#CCC(=O)NC[N+](=O)[O-]	-0.675	-0.706	>99
N#CCC(=O)NC=[N+]([O-])O	N#CCC(=O)NC[N+](=O)[O-]	-0.468	-0.461	>99
N#CC=C(O)NC=[N+]([O-])O	N#CCC(=O)NC[N+](=O)[O-]	-1.080	-1.075	>99